# Calculated conformers (gas phase, atoms numbered as in the SMILES, hydrogens last, machine-learned potential, ±0.004 eV)

## C#C[C@H]1Nc2nc([C@H](Oc3ncncn3)B(O)O)nnc21

conformer	shape	relative energy (eV)
1	N6-C7-C8-O9 -1°; C7-C8-O9-C10 73°; C8-O9-C10-N11 -178°; C7-C8-B16-O17 -46°; C8-B16-O17-H28 7°; hydrogen bond O17-H···N19 2.03 Å	0.000
2	N6-C7-C8-O9 -13°; C7-C8-O9-C10 -68°; C8-O9-C10-N11 -3°; C7-C8-B16-O17 157°; C8-B16-O17-H28 -3°; hydrogen bond O18-H···N19 1.92 Å	0.039
3	N6-C7-C8-O9 177°; C7-C8-O9-C10 -73°; C8-O9-C10-N11 179°; C7-C8-B16-O17 -30°; C8-B16-O17-H28 3°; hydrogen bond O17-H···N6 1.96 Å	0.066
4	N6-C7-C8-O9 -130°; C7-C8-O9-C10 -167°; C8-O9-C10-N11 -179°; C7-C8-B16-O17 -105°; C8-B16-O17-H28 -16°; hydrogen bond O18-H···N19 2.30 Å	0.249

## C#C[C@H]1Nc2nc([C@@H](Oc3ncncn3)B(O)O)nnc21

conformer	shape	relative energy (eV)
1	N6-C7-C8-O9 0°; C7-C8-O9-C10 -72°; C8-O9-C10-N11 -3°; C7-C8-B16-O17 -137°; C8-B16-O17-H28 5°; hydrogen bond O18-H···N19 2.04 Å	0.000
2	N6-C7-C8-O9 12°; C7-C8-O9-C10 67°; C8-O9-C10-N11 3°; C7-C8-B16-O17 -157°; C8-B16-O17-H28 2°; hydrogen bond O18-H···N19 1.92 Å	0.046
3	N6-C7-C8-O9 126°; C7-C8-O9-C10 168°; C8-O9-C10-N11 179°; C7-C8-B16-O17 -65°; C8-B16-O17-H28 9°; hydrogen bond O17-H···N19 2.28 Å	0.251